Electron affinities of radicals (calculated, isolated molecules, 298.15 K, ±0.6 kcal/mol):

radical                           anion                              electron affinity (kcal/mol)
CC(C)(C)c1ccc2cc(C([O])=O)oc2c1   CC(C)(C)c1ccc2cc(C(=O)[O-])oc2c1   88.4
CC(C)(C)c1ccc2cc(C([NH])=O)oc2c1  CC(C)(C)c1ccc2cc(C([NH-])=O)oc2c1  73.4